## Calculated bonds broken and formed (gas phase, 298.15 K, bond dissociation enthalpies in kJ/mol, from a machine-learned potential, ±2 kJ/mol)

Fc1ccccc1S + C → CF + Sc1ccccc1
Broken: F-C in Fc1ccccc1S 529, C-H in C 438
Formed: F-C in CF 461, C-H in Sc1ccccc1 472
ΔH = 967 - 933 = 34 kJ/mol